Enthalpies of homolysis, computed (gas phase, 298.15 K, some bonds left out, from a machine-learned potential, ±0.02 eV):

C1NC2ONCC2CS1

bond: radicals formed, enthalpy of homolysis (eV)
C-H: [CH]1NC2ONCC2CS1 + [H] (hydrogen atom), 3.786
N-H: C1[N]C2ONCC2CS1 + [H] (hydrogen atom), 4.086
C-H: C1N[C]2ONCC2CS1 + [H] (hydrogen atom), 4.000
N-H: C1NC2O[N]CC2CS1 + [H] (hydrogen atom), 3.321
C-H: [CH]1NOC2NCSCC12 + [H] (hydrogen atom), 4.080
C-H: C1NC2ONC[C]2CS1 + [H] (hydrogen atom), 4.164
C-H: [CH]1SCNC2ONCC12 + [H] (hydrogen atom), 3.927

O=C1C=CC=CC1B(O)O

C-B: O=C1[CH]C=CC=C1 + O[B]O, 3.435
B-O: O=C1C=CC=CC1[B]O + [OH] (hydroxyl radical), 6.728
C-H: O=C1[C]=CC=CC1B(O)O + [H] (hydrogen atom), 4.951
C-H: O=C1C=[C]C=CC1B(O)O + [H] (hydrogen atom), 4.781
C-H: O=C1C=C[C]=CC1B(O)O + [H] (hydrogen atom), 4.897
C-H: O=C1C=CC=[C]C1B(O)O + [H] (hydrogen atom), 4.829
C-H: O=C1C=CC=C[C]1B(O)O + [H] (hydrogen atom), 2.954

CS(=O)(=O)c1cocc1Cc1ccccc1

C-S: [CH3] (methyl radical) + O=[S](=O)c1cocc1Cc1ccccc1, 3.235
C-S: C[S](=O)=O + [c]1cocc1Cc1ccccc1, 3.996
C-C: CS(=O)(=O)c1[c]coc1 + [CH2]c1ccccc1 (benzyl radical), 4.473
C-C: [CH2]c1cocc1S(C)(=O)=O + [c]1ccccc1 (phenyl radical), 4.102
C-H: [CH2]S(=O)(=O)c1cocc1Cc1ccccc1 + [H] (hydrogen atom), 4.513
C-H: CS(=O)(=O)c1[c]occ1Cc1ccccc1 + [H] (hydrogen atom), 5.270
C-H: CS(=O)(=O)c1co[c]c1Cc1ccccc1 + [H] (hydrogen atom), 5.228
C-H: CS(=O)(=O)c1cocc1[CH]c1ccccc1 + [H] (hydrogen atom), 3.678
C-H: CS(=O)(=O)c1cocc1Cc1[c]cccc1 + [H] (hydrogen atom), 4.891
C-H: CS(=O)(=O)c1cocc1Cc1c[c]ccc1 + [H] (hydrogen atom), 4.882
C-H: CS(=O)(=O)c1cocc1Cc1cc[c]cc1 + [H] (hydrogen atom), 4.899

CN(C)CNC(=O)CC#N

C-N: [CH3] (methyl radical) + C[N]CNC(=O)CC#N, 3.488
C-N: C[N]C + [CH2]NC(=O)CC#N, 3.308
C-N: [CH2]N(C)C + N#CCC([NH])=O, 4.083
C-N: CN(C)C[NH] + N#CC[C]=O, 4.406
C-C: CN(C)CN[C]=O + [CH2]C#N, 3.470
C-C: [CH2]C(=O)NCN(C)C + [C]#N, 5.066
C-H: [CH2]N(C)CNC(=O)CC#N + [H] (hydrogen atom), 4.077
C-H: CN(C)[CH]NC(=O)CC#N + [H] (hydrogen atom), 4.130
N-H: CN(C)C[N]C(=O)CC#N + [H] (hydrogen atom), 4.761
C-H: CN(C)CNC(=O)[CH]C#N + [H] (hydrogen atom), 3.974